Computed proton affinities (gas phase, 298.15 K, from a machine-learned potential, ±0.02 eV)

**COCCCCC#N**

ion formed: atom | proton affinity (eV)
C[OH+]CCCCC#N: O | 8.836
COCCCCC#[NH+]: N | 8.571

**CCc1cccc2cc(OC(C)=O)[nH]c12**

CCc1cccc2cc(OC(C)=[OH+])[nH]c12: O | 8.568

**CS(=O)C1CC(=O)NC1=O**

CS(=[OH+])C1CC(=O)NC1=O: O | 9.019
CS(=O)C1CC(=O)NC1=[OH+]: O | 8.807
CS(=O)C1CC(=[OH+])NC1=O: O | 8.559